Bond dissociation enthalpies (computed, gas phase, 298.15 K, from a machine-learned potential, ±2 kJ/mol)

O=Cc1nc(Cc2ccccc2)co1

bond: radicals formed; bond dissociation enthalpy (kJ/mol)
C-H: O=Cc1nc([CH]c2ccccc2)co1 + hydrogen atom, [H]; 342
C-C: [CH2]c1coc(C=O)n1 + phenyl radical, [c]1ccccc1; 386
C-H: O=[C]c1nc(Cc2ccccc2)co1 + hydrogen atom, [H]; 390
C-C: O=Cc1n[c]co1 + benzyl radical, [CH2]c1ccccc1; 414
C-C: formyl radical, [CH]=O + [c]1nc(Cc2ccccc2)co1; 424
C-H: O=Cc1nc(Cc2[c]cccc2)co1 + hydrogen atom, [H]; 468
C-H: O=Cc1nc(Cc2cc[c]cc2)co1 + hydrogen atom, [H]; 469
C-H: O=Cc1nc(Cc2c[c]ccc2)co1 + hydrogen atom, [H]; 471
C-H: O=Cc1nc(Cc2ccccc2)[c]o1 + hydrogen atom, [H]; 506

O=Cc1nc(Cl)co1

C-H: O=[C]c1nc(Cl)co1 + hydrogen atom, [H]; 391
C-Cl: O=Cc1n[c]co1 + chlorine atom, [Cl]; 418
C-C: formyl radical, [CH]=O + Clc1co[c]n1; 429
C-H: O=Cc1nc(Cl)[c]o1 + hydrogen atom, [H]; 515